## Calculated geometry (isolated molecules, Å, at the energy minimum)

19
C6H11NO
H 0.510 -1.536 0.393
H -2.272 -0.540 -0.377
O 1.802 2.344 -2.357
H -1.830 -2.227 -0.119
C 1.680 0.877 0.146
C -0.744 -0.710 1.930
C -0.303 -0.810 0.475
C 0.240 0.513 0.010
H -1.115 -1.670 2.287
H -0.460 1.344 0.054
H 2.358 0.156 0.581
H 0.079 -0.400 2.573
N 1.131 0.504 -1.145
H -1.549 0.019 2.037
H -1.119 -1.328 -1.463
H 0.094 1.327 -2.738
H 1.946 1.917 0.271
C 0.999 1.473 -2.132
C -1.447 -1.254 -0.427

Structure: CC(C)[C@H]1CN1C=O

18
C5H11NO
H 2.181 0.364 1.814
H -0.886 0.088 2.156
C 0.529 -0.259 0.560
C 1.540 0.776 1.035
H -0.280 1.033 -2.623
C 0.077 0.256 -1.964
H 1.028 1.646 1.450
H 0.250 -1.222 2.481
H 1.066 -1.114 0.141
H -1.083 -1.470 1.346
H -0.959 1.149 -0.266
N -0.964 -0.643 -1.436
H -2.739 -0.926 -2.007
C -0.321 0.316 -0.539
H 0.992 -0.243 -2.251
H 2.173 1.118 0.216
O -2.253 -0.120 -1.817
C -0.350 -0.748 1.704

Structure: CC(C)[C@H]1C[N@]1O

18
C5H11NO
C -1.970 0.261 -0.529
C 0.442 0.088 0.439
O -0.380 1.461 -1.812
H 2.607 0.068 0.459
C 1.788 -0.321 -0.146
C 0.286 -0.422 1.867
H 0.376 1.176 0.440
H 0.327 -1.512 1.893
H -0.324 1.539 -2.767
H 1.900 0.055 -1.161
H -2.901 -0.272 -0.655
H -0.665 -0.110 2.299
C -0.678 -0.452 -0.410
H 1.878 -1.409 -0.171
H -2.030 1.232 -0.058
H 1.089 -0.044 2.499
H -0.687 -1.533 -0.503
N -1.058 0.194 -1.681

Structure: CC(C)[C@H]1C[N@@]1O

28
C11H15NO
C 2.440 -0.946 -0.989
H -4.025 1.868 -1.255
C -3.618 1.440 -0.350
C -3.859 0.808 1.952
C -2.307 0.965 -0.359
H 2.105 -0.662 -1.990
C -1.788 0.408 0.803
N 0.197 -0.032 -0.329
H 1.225 1.597 -1.308
C -2.559 0.328 1.962
H -5.412 1.739 0.789
H 4.517 -1.115 -1.576
O -0.515 -0.082 0.920
H -2.128 -0.114 2.849
C 1.617 -0.161 -0.005
H 0.894 1.866 0.483
C -4.398 1.367 0.795
C 1.068 1.173 -0.326
H -4.455 0.743 2.852
H 2.552 -2.760 0.182
H 4.074 0.485 -0.971
C 2.203 -2.439 -0.801
H 1.142 -2.672 -0.878
H -1.706 1.012 -1.253
H 2.740 -3.016 -1.552
H 4.275 -0.862 0.151
C 3.913 -0.585 -0.840
H 1.811 -0.353 1.044

Structure: CC(C)[C@H]1C[N@]1Oc1ccccc1

28
C11H15NO
H 0.883 -0.973 -0.755
C -0.184 1.525 -1.247
H -1.174 -0.467 -3.851
H 0.704 2.002 -1.647
H 0.364 -1.716 -2.270
N -0.257 1.724 0.228
H -2.223 1.991 -0.613
H 1.504 -0.372 -2.296
C 1.935 -0.725 2.675
C -0.034 -2.027 3.104
H -0.064 0.901 -3.895
C 1.326 -1.801 3.305
O -0.959 0.633 0.847
C -0.771 -1.191 2.281
C -1.220 2.395 -0.651
C -0.538 0.214 -1.897
H 2.990 -0.538 2.824
H -1.751 1.152 -3.440
C -0.144 -0.116 1.652
C -0.908 0.467 -3.356
H -1.138 3.471 -0.667
H -0.523 -2.861 3.588
H 1.899 -2.457 3.944
H -1.826 -1.353 2.112
C 0.621 -0.771 -1.793
C 1.211 0.127 1.843
H 1.682 0.964 1.355
H -1.404 -0.200 -1.380

Structure: CC(C)[C@H]1C[N@@]1Oc1ccccc1

20
C5H13NSi
C -0.980 -0.303 1.499
H 1.572 1.853 -1.768
N -1.490 -0.185 0.129
H -1.056 0.598 2.094
H -3.809 -1.341 -0.148
H 1.985 0.757 1.821
H -1.154 -1.230 2.035
H 2.683 -0.100 0.446
H 0.256 1.761 0.344
H 0.033 1.017 -2.009
H 1.534 0.093 -1.873
H 0.395 -1.281 0.104
H 2.757 1.659 0.513
H -1.892 -2.795 -0.160
C 2.133 0.795 0.742
C 0.802 0.875 0.007
Si -2.405 -1.464 -0.578
H -2.308 -1.357 -2.044
C -0.052 -0.317 0.348
C 0.996 0.967 -1.501

Structure: CC(C)[C@H]1C[N@]1[SiH3]